**Computed conformers (gas phase, atoms numbered as in the SMILES, hydrogens last, from a machine-learned potential, ±0.004 eV)**

CS[C@@H]1CCC[C@@H]2CCN(C#C[C@@H]3CC[C@@H]4N[C@@H]5S[C@@H]5[C@H]34)[C@@H]21

conformer	shape	energy above the lowest (eV)
1	C1-S2-C3-C4 -138°; S2 on C3 axial; C8 on C7 axial; N10 on C22 equatorial	0.000
2	C1-S2-C3-C4 -144°; S2 on C3 axial; C8 on C7 axial; N10 on C22 equatorial	0.139
3	C1-S2-C3-C4 -176°; S2 on C3 equatorial; C8 on C7 equatorial; N10 on C22 axial	0.174
4	C1-S2-C3-C4 -78°; S2 on C3 equatorial; C8 on C7 equatorial; N10 on C22 axial	0.190
5	C1-S2-C3-C4 -145°	0.194

CS[C@@H]1CCC[C@@H]2CCN(C#C[C@@H]3CC[C@@H]4N[C@H]5S[C@H]5[C@@H]34)[C@@H]21

conformer	shape	energy above the lowest (eV)
1	C1-S2-C3-C4 -146°	0.000
2	C1-S2-C3-C4 -146°	0.001
3	C1-S2-C3-C4 -74°	0.079
4	C1-S2-C3-C4 -74°	0.080

CS[C@@H]1CCC[C@@H]2CCN(C#C[C@@H]3CC[C@H]4N[C@H]5S[C@H]5[C@H]34)[C@@H]21

conformer	shape	energy above the lowest (eV)
1	C1-S2-C3-C4 -78°; S2 on C3 equatorial; C8 on C7 equatorial; N10 on C22 axial	0.000
2	C1-S2-C3-C4 -81°; S2 on C3 equatorial; C8 on C7 equatorial; N10 on C22 axial	0.001
3	C1-S2-C3-C4 -173°; S2 on C3 equatorial; C8 on C7 equatorial; N10 on C22 axial	0.025
4	C1-S2-C3-C4 -66°; S2 on C3 equatorial; C8 on C7 equatorial; N10 on C22 axial	0.052

CS[C@@H]1CCC[C@@H]2CSCN[C@]21N(CCCO)c1ccc(S)cc1

conformer	shape	energy above the lowest (eV)
1	C1-S2-C3-C4 -92°; N11-C12-N13-C14 64°; C12-N13-C14-C15 172°; N13-C14-C15-C16 -63°; C14-C15-C16-O17 -58°	0.000
2	C1-S2-C3-C4 -74°; N11-C12-N13-C14 -167°; C12-N13-C14-C15 -156°; N13-C14-C15-C16 55°; C14-C15-C16-O17 57°	0.082
3	C1-S2-C3-C4 -93°; N11-C12-N13-C14 74°; C12-N13-C14-C15 -74°; N13-C14-C15-C16 180°; C14-C15-C16-O17 178°	0.089
4	C1-S2-C3-C4 -86°; N11-C12-N13-C14 56°; C12-N13-C14-C15 116°; N13-C14-C15-C16 59°; C14-C15-C16-O17 172°	0.155
5	C1-S2-C3-C4 -54°; N11-C12-N13-C14 44°; C12-N13-C14-C15 150°; N13-C14-C15-C16 -149°; C14-C15-C16-O17 62°	0.171